Geometry (calculated, isolated molecules, Å, at the energy minimum):

23
C6H11N5O
N -2.5544 -1.2684 1.6017
C 0.6983 1.9209 0.7449
H 0.3405 1.4267 1.6517
H -0.7638 1.9485 -2.1810
H 0.1927 -2.0360 0.1766
H 1.6608 2.3856 0.9471
C -0.3705 0.4100 -0.9202
H -1.4356 -3.0540 1.8902
N 0.8558 0.9808 -0.3583
N 1.9751 -1.0327 -0.7330
H 2.8657 0.6370 0.0842
H -0.0257 -0.2488 -1.7220
N -0.6804 -1.6349 0.4827
H -2.1013 1.1563 -1.6713
C -1.5619 -2.1034 1.4020
H 3.2238 -2.3935 -1.0606
C -1.1369 -0.4059 0.0711
O 3.3091 -1.5185 -0.6786
H -2.9460 0.6561 0.7354
H -0.0162 2.6837 0.4561
C 1.9634 0.1805 -0.3122
N -1.1990 1.5082 -1.3816
C -2.2936 -0.1982 0.7750

Structure: CN(/C=N/O)[C@H](N)c1cnc[nH]1

25
C8H14N2O
H 0.6664 -2.2494 -0.3734
H -0.2221 -2.7349 -2.6615
C -1.1316 2.0721 -0.0776
H 0.5693 -2.1283 1.8382
O -1.8083 -1.6607 -2.0707
H 2.0324 0.9281 0.3494
N 0.3988 -0.0988 1.1773
C -1.1931 3.3375 -0.8065
H 0.5573 -0.8881 3.0955
C -0.4050 0.9946 -0.8803
C 0.3152 -1.4043 -0.9747
H 2.3778 -0.7720 0.7220
C -0.2918 -0.3083 -0.0954
C 0.1340 -1.1601 2.1296
H 2.2260 0.4168 2.0212
N -1.2201 4.3279 -1.4028
H 0.5858 1.3554 -1.1622
H -0.6243 2.2326 0.8719
H -2.1496 1.7519 0.1466
H 1.1949 -1.0482 -1.5201
H -0.9484 0.7994 -1.8043
C 1.8287 0.1221 1.0514
C -0.6455 -1.9738 -1.9824
H -0.9403 -1.2887 2.2490
H -1.3066 -0.6229 0.1596

Structure: CN(C)[C@H](CC=O)CCC#N

20
C9H10O
H 1.9602 -0.8246 0.7449
C 0.8989 2.9898 0.2292
C -2.6095 -1.6108 0.4735
C -1.8399 -1.3062 -0.6958
H -3.6387 -1.9179 0.5213
H -1.8924 -1.5393 2.5875
H -2.1652 -1.3328 -1.7207
H 1.3062 3.4631 -0.6547
H 0.5940 -0.8508 -2.0259
H 0.5317 3.6336 1.0145
H 2.8065 -0.9328 -0.8704
H 0.4360 1.2148 1.2397
C -0.5965 -0.9708 -0.2636
H 1.7593 1.2213 -1.5657
C 1.3428 0.7393 -0.6911
O -0.5412 -1.0491 1.0970
C 0.8516 1.6618 0.3449
C 0.6171 -0.5718 -0.9826
C 1.9559 -0.5814 -0.3072
C -1.7769 -1.4356 1.5251

Structure: C=C[C@H]1C[C@H]1c1ccco1

20
C9H10O
H -2.9881 -0.7944 -2.1108
C 2.2178 1.0833 2.2450
H -1.0055 0.1371 -2.2706
C -3.2538 -0.9972 -1.0826
C 0.9924 0.6839 0.4728
C -0.3170 -0.2306 -1.5261
H -2.6455 -1.3227 0.8862
C -0.2894 0.4864 -0.2076
C -2.3301 -1.1011 -0.1274
H 0.6213 -0.5963 -1.9144
H 2.6302 0.4182 -0.9300
H -1.0193 1.2735 -0.0721
C 2.2883 0.6156 0.0704
C 3.0890 0.8736 1.2305
H 2.3394 1.3154 3.2864
H -0.2487 -1.6808 0.1214
H 4.1618 0.9022 1.2956
H -4.3028 -1.1204 -0.8571
C -0.8749 -0.9145 -0.3167
O 0.9349 0.9689 1.8072

Structure: C=C[C@H]1C[C@@H]1c1ccco1

16
C5H3ClN2O4S
O 1.2970 1.5801 -0.1180
O 0.6604 0.7232 -2.5012
N 0.1099 0.6334 2.3264
C 0.3827 0.7904 -0.1294
H 1.2874 1.3465 -2.1015
S -2.2861 -0.1640 2.4303
C 0.4300 -1.3905 -1.3310
O 1.2371 -1.7811 -2.3143
N -1.6647 0.0684 0.9329
C -0.8128 0.3047 3.1787
H -1.0685 0.1129 -1.5594
H 1.3880 -1.0021 -2.8750
C 0.0140 0.0911 -1.4294
C -0.4217 0.4744 1.0803
O 0.0570 -2.1128 -0.4521
Cl -0.6097 0.3255 4.8626

Structure: O=C(O)[C@H](O)C(=O)c1nsc(Cl)n1

32
C11H9N7O5
H 1.9801 3.8991 0.7838
C 3.2958 1.3676 2.6045
N 5.2008 1.5648 4.2341
H -1.8997 -1.3150 -0.0992
C -2.1360 -0.0932 -1.8277
C 2.4429 0.3793 2.1075
O -2.0454 1.0936 -2.0308
C -4.2084 -2.5720 -3.1845
H 4.2762 -0.1222 3.8416
C 3.1237 2.6670 2.1171
N -0.3387 0.0807 -0.2506
C 4.2915 0.9315 3.5913
C 1.4813 0.7207 1.1699
H -0.3516 1.0559 -0.5108
C -1.2642 -0.8321 -0.8471
O -5.6855 -3.9025 -4.2552
N -4.0010 -0.4108 -3.4208
N -3.2343 -2.2744 -2.3719
N -4.7692 -3.8817 -3.4379
O 5.2493 2.9245 3.9373
C 0.5704 -0.3512 0.6422
H -5.4260 -1.4404 -4.4933
H -0.7540 -1.6499 -1.3629
N 1.3137 1.9601 0.6997
C -3.1373 -0.9259 -2.5494
H 5.9631 3.2267 4.5036
C 2.1281 2.9016 1.1755
O -4.3007 -4.8250 -2.8404
H 3.7446 3.4772 2.4545
N -4.6816 -1.4900 -3.8172
O 0.6630 -1.5138 1.0071
H 2.5091 -0.6502 2.4302

Structure: O=C(NCC(=O)c1n[nH]c([N+](=O)[O-])n1)c1cc(/C=N\O)ccn1